Electron affinities of radicals (computed, isolated molecules, 298.15 K, from a machine-learned potential, ±0.4 kcal/mol):

radical: anion, electron affinity (kcal/mol)
- [C]#Cc1ccon1: [C-]#Cc1ccon1, 82.9